**Torsional energies, computed (gas phase, the rest relaxed at each angle, atoms numbered as in the SMILES, hydrogens last, from a machine-learned potential, ±0.004 eV)**

C#CC[C@@H]1CC1=O

C2-C3-C4-C5 angle (degrees),torsional energy (eV)
-150,0.130
-120,0.091
-90,0.008
-60,0.021
-30,0.088
0,0.066
30,0.007
60,0.049
90,0.152
120,0.126
150,0.042
180,0.060

C[Si](C)(C)c1cc[nH]n1

C1-Si2-C5-C6 angle (degrees),torsional energy (eV)
-150,0.004
-120,0.000
-90,0.004
-60,0.010
-30,0.005
0,0.000
30,0.005
60,0.010
90,0.004
120,0.000
150,0.004
180,0.010

CBC=O

C1-B2-C3-O4 angle (degrees),torsional energy (eV)
-150,0.076
-120,0.036
-90,0.002
-60,0.008
-30,0.049
0,0.077
30,0.049
60,0.008
90,0.002
120,0.036
150,0.076
180,0.093

O=C1CC[C@@H](c2ccc(C(F)(F)F)cc2)N1

C4-C5-C6-C7 angle (degrees),torsional energy (eV)
-150,0.087
-120,0.014
-90,0.005
-60,0.059
-30,0.122
0,0.125
30,0.094
60,0.013
90,0.006
120,0.059
150,0.120
180,0.125

C#C[C@@H](C)CC=O

C3-C5-C6-O7 angle (degrees),torsional energy (eV)
-150,0.009
-120,0.000
-90,0.023
-60,0.073
-30,0.065
0,0.039
30,0.093
60,0.146
90,0.099
120,0.062
150,0.047
180,0.037